Reaction energies, calculated (gas phase, 298.15 K, ±0.8 kcal/mol)

reaction,type,ΔH (kcal/mol),Gibbs energy of reaction (kcal/mol)
COCOC(=O)c1cccc(C)c1 + ClCl = COCOC(=O)c1cccc(CCl)c1 + Cl,chlorination of a saturated carbon,-26.5,-25.9
COCOC(=O)c1cccc(C)c1 + O[N+](=O)[O-] = COCOC(=O)c1cccc(C)c1[N+](=O)[O-] + O,nitration of the aromatic ring with nitric acid,-24.6,-22.6
COCOC(=O)c1cccc(C)c1 + O[N+](=O)[O-] = COCOC(=O)c1ccc([N+](=O)[O-])c(C)c1 + O,nitration of the aromatic ring with nitric acid,-27.6,-25.3
COCOC(=O)c1cccc(C)c1 + C = COCOC=O + Cc1cccc(C)c1,exchange of groups with methane,10.9,7.4
COCOC(=O)c1cccc(C2CC2)c1 + ClCl = COCOC(=O)c1cc(Cl)cc(C2CC2)c1 + Cl,chlorination of the aromatic ring,-29.1,-28.4
COCOC(=O)c1cccc(C2CC2)c1 + O = COCO + O=C(O)c1cccc(C2CC2)c1,hydrolysis of the C(=O)-O bond,0.8,-0.6
COCOC(=O)c1cccc(C2CC2)c1 + C = COCOC=O + Cc1cccc(C2CC2)c1,exchange of groups with methane,10.8,7.6
COCOC(=O)c1cccc(C2CC2)c1 + ClCl = COCOC(=O)c1cccc(C2CC2)c1Cl + Cl,chlorination of the aromatic ring,-23.5,-22.4
COCOC(=O)c1cccc(C=O)c1 + C = C=O + COCOC(=O)c1cccc(C)c1,exchange of groups with methane,11.5,9.5
COCOC(=O)c1cccc(C=O)c1 + O = COCOC(=O)c1cccc(C(O)O)c1,hydration of the carbonyl group,-3.9,7.3
COCOC(=O)c1cccc(C=O)c1 + C#N = COCOC(=O)c1cccc(C(O)C#N)c1,addition of hydrogen cyanide to the carbonyl group,-8.8,1.9
COCOC(=O)c1cccc(C=O)c1 + NO = COCOC(=O)c1cccc(C=NO)c1 + O,oxime formation,-12.8,-11.8
COCOC(=O)c1cccc(CN)c1 + O[N+](=O)[O-] = COCOC(=O)c1cccc(CN)c1[N+](=O)[O-] + O,nitration of the aromatic ring with nitric acid,-24.7,-23.0
COCOC(=O)c1cccc(CN)c1 + O[N+](=O)[O-] = COCOC(=O)c1cc(CN)cc([N+](=O)[O-])c1 + O,nitration of the aromatic ring with nitric acid,-29.9,-28.8
COCOC(=O)c1cccc(CN)c1 + O = COCO + NCc1cccc(C(=O)O)c1,hydrolysis of the C(=O)-O bond,0.8,-1.0
COCOC(=O)c1cccc(CN)c1 + ClCl = COCOC(=O)c1ccc(Cl)c(CN)c1 + Cl,chlorination of the aromatic ring,-29.8,-28.9
COCOC(=O)c1cccc(CO)c1 + O[N+](=O)[O-] = COCOC(=O)c1cc(CO)ccc1[N+](=O)[O-] + O,nitration of the aromatic ring with nitric acid,-24.3,-22.7
COCOC(=O)c1cccc(CO)c1 + O[N+](=O)[O-] = COCOC(=O)c1cc(CO)cc([N+](=O)[O-])c1 + O,nitration of the aromatic ring with nitric acid,-29.1,-27.8
COCOC(=O)c1cccc(CO)c1 = COCOC(=O)c1cccc(C=O)c1 + [H][H],loss of hydrogen from the alcohol,14.3,6.2
COCOC(=O)c1cccc(CO)c1 + ClCl = COC(Cl)OC(=O)c1cccc(CO)c1 + Cl,chlorination of a saturated carbon,-31.4,-30.7
COCOC(=O)c1cccc(F)c1 + O[N+](=O)[O-] = COCOC(=O)c1cc(F)ccc1[N+](=O)[O-] + O,nitration of the aromatic ring with nitric acid,-23.4,-22.1
COCOC(=O)c1cccc(F)c1 + ClCl = COC(Cl)OC(=O)c1cccc(F)c1 + Cl,chlorination of a saturated carbon,-31.0,-30.5
COCOC(=O)c1cccc(F)c1 + O[N+](=O)[O-] = COCOC(=O)c1cc(F)cc([N+](=O)[O-])c1 + O,nitration of the aromatic ring with nitric acid,-28.0,-26.5
COCOC(=O)c1cccc(F)c1 + ClCl = COCOC(=O)c1cc(F)ccc1Cl + Cl,chlorination of the aromatic ring,-23.3,-22.7
COCOC(=O)c1cccc(N(C)C)c1 + ClCl = COCOC(=O)c1ccc(Cl)c(N(C)C)c1 + Cl,chlorination of the aromatic ring,-26.9,-26.2
COCOC(=O)c1cccc(N(C)C)c1 + C = COCOC=O + Cc1cccc(N(C)C)c1,exchange of groups with methane,11.4,7.8
COCOC(=O)c1cccc(N(C)C)c1 + ClCl = CN(C)c1cccc(C(=O)OCOCCl)c1 + Cl,chlorination of a saturated carbon,-31.1,-30.3
COCOC(=O)c1cccc(N(C)C)c1 + O[N+](=O)[O-] = COCOC(=O)c1cccc(N(C)C)c1[N+](=O)[O-] + O,nitration of the aromatic ring with nitric acid,-21.3,-19.3
COCOC(=O)c1cccc(O)c1 + ClCl = O=C(OCOCCl)c1cccc(O)c1 + Cl,chlorination of a saturated carbon,-31.3,-30.5
COCOC(=O)c1cccc(O)c1 + O = COCO + O=C(O)c1cccc(O)c1,hydrolysis of the C(=O)-O bond,1.2,-0.7
COCOC(=O)c1cccc(O)c1 + ClCl = COC(Cl)OC(=O)c1cccc(O)c1 + Cl,chlorination of a saturated carbon,-31.2,-30.8
COCOC(=O)c1cccc(O)c1 + C = COCOC=O + Cc1cccc(O)c1,exchange of groups with methane,10.8,7.2
COCOC(=O)c1cccc(OC(C)=O)c1 + ClCl = COCOC(=O)c1cccc(OC(=O)CCl)c1 + Cl,chlorination of a saturated carbon,-22.0,-21.2
COCOC(=O)c1cccc(OC(C)=O)c1 + O = CC(=O)Oc1cccc(C(=O)O)c1 + COCO,hydrolysis of the C(=O)-O bond,1.1,-0.7
COCOC(=O)c1cccc(OC(C)=O)c1 + O[N+](=O)[O-] = COCOC(=O)c1cc(OC(C)=O)cc([N+](=O)[O-])c1 + O,nitration of the aromatic ring with nitric acid,-28.6,-27.3
COCOC(=O)c1cccc(OC(C)=O)c1 + ClCl = COCOC(=O)c1ccc(Cl)c(OC(C)=O)c1 + Cl,chlorination of the aromatic ring,-28.1,-27.6
COCOC(=O)c1cccc(OC)c1 + ClCl = COCOC(=O)c1cc(OC)ccc1Cl + Cl,chlorination of the aromatic ring,-24.1,-23.4
COCOC(=O)c1cccc(OC)c1 + O = COCO + COc1cccc(C(=O)O)c1,hydrolysis of the C(=O)-O bond,0.8,-0.6
COCOC(=O)c1cccc(OC)c1 + ClCl = COc1cccc(C(=O)OC(Cl)OC)c1 + Cl,chlorination of a saturated carbon,-31.6,-30.7
COCOC(=O)c1cccc(OC)c1 + C = COCOC=O + COc1cccc(C)c1,exchange of groups with methane,10.8,7.6
COCOC(=O)c1cccc(S(C)(=O)=O)c1 + ClCl = COC(Cl)OC(=O)c1cccc(S(C)(=O)=O)c1 + Cl,chlorination of a saturated carbon,-31.2,-30.3
COCOC(=O)c1cccc(S(C)(=O)=O)c1 + O[N+](=O)[O-] = COCOC(=O)c1cccc(S(C)(=O)=O)c1[N+](=O)[O-] + O,nitration of the aromatic ring with nitric acid,-19.8,-17.5
COCOC(=O)c1cccc(S(C)(=O)=O)c1 + O[N+](=O)[O-] = COCOC(=O)c1cc(S(C)(=O)=O)ccc1[N+](=O)[O-] + O,nitration of the aromatic ring with nitric acid,-21.6,-20.0
COCOC(=O)c1cccc(S(C)(=O)=O)c1 + C = COCOC=O + Cc1cccc(S(C)(=O)=O)c1,exchange of groups with methane,9.4,6.1
COCOC(=O)c1cccc(SC)c1 + ClCl = CSc1cccc(C(=O)OCOCCl)c1 + Cl,chlorination of a saturated carbon,-30.6,-29.8
COCOC(=O)c1cccc(SC)c1 + OO = COCOC(=O)c1cccc(S(C)=O)c1 + O,oxidation of the sulfur atom with hydrogen peroxide,-50.2,-48.8
COCOC(=O)c1cccc(SC)c1 + O[N+](=O)[O-] = COCOC(=O)c1ccc([N+](=O)[O-])c(SC)c1 + O,nitration of the aromatic ring with nitric acid,-23.5,-22.7
COCOC(=O)c1cccc(SC)c1 + ClCl = COCOC(=O)c1cccc(SC)c1Cl + Cl,chlorination of the aromatic ring,-21.6,-21.5